Conformers (computed, isolated molecules, atoms numbered as in the SMILES, hydrogens last, machine-learned potential, ±0.4 kJ/mol)

**NCc1cc(C2CC2)cc(CO)n1**

| conformer | shape | energy above the lowest (kJ/mol) |
| --- | --- | --- |
| 1 | H14-N1-C2-C3 -57°; N1-C2-C3-C4 -117°; C4-C5-C6-C7 36°; C9-C10-C11-O12 -177°; C10-C11-O12-H27 -1°; hydrogen bond O12-H···N13 1.97 Å | 0.00 |
| 2 | H14-N1-C2-C3 -170°; N1-C2-C3-C4 16°; C4-C5-C6-C7 145°; C9-C10-C11-O12 -177°; C10-C11-O12-H27 -3°; hydrogen bond O12-H···N13 1.96 Å | 0.67 |
| 3 | H14-N1-C2-C3 -56°; N1-C2-C3-C4 -117°; C4-C5-C6-C7 65°; C9-C10-C11-O12 -178°; C10-C11-O12-H27 0°; hydrogen bond O12-H···N13 1.98 Å | 9.53 |
| 4 | H14-N1-C2-C3 -58°; N1-C2-C3-C4 175°; C4-C5-C6-C7 70°; C9-C10-C11-O12 179°; C10-C11-O12-H27 1°; hydrogen bond O12-H···N13 1.96 Å | 9.87 |

**NCc1cc(C=O)cc(F)n1**

| conformer | shape | energy above the lowest (kJ/mol) |
| --- | --- | --- |
| 1 | H12-N1-C2-C3 77°; N1-C2-C3-C4 18°; C4-C5-C6-O7 179° | 0.00 |
| 2 | H12-N1-C2-C3 -53°; N1-C2-C3-C4 -128°; C4-C5-C6-O7 1° | 0.52 |
| 3 | H12-N1-C2-C3 174°; N1-C2-C3-C4 65°; C4-C5-C6-O7 0° | 12.33 |

**NCc1cc(CN)nc(Cc2ccccc2)c1**

| conformer | shape | energy above the lowest (kJ/mol) |
| --- | --- | --- |
| 1 | H18-N1-C2-C3 -175°; N1-C2-C3-C4 -162°; C4-C5-C6-N7 -124°; C5-C6-N7-H25 62°; N8-C9-C10-C11 106° | 0.00 |
| 2 | H18-N1-C2-C3 67°; N1-C2-C3-C4 36°; C4-C5-C6-N7 127°; C5-C6-N7-H25 52°; N8-C9-C10-C11 -124° | 0.73 |
| 3 | H18-N1-C2-C3 59°; N1-C2-C3-C4 94°; C4-C5-C6-N7 124°; C5-C6-N7-H25 -62°; N8-C9-C10-C11 -103° | 1.13 |
| 4 | H18-N1-C2-C3 -59°; N1-C2-C3-C4 -94°; C4-C5-C6-N7 133°; C5-C6-N7-H25 168°; N8-C9-C10-C11 150° | 3.31 |
| 5 | H18-N1-C2-C3 -173°; N1-C2-C3-C4 35°; C4-C5-C6-N7 133°; C5-C6-N7-H25 51°; N8-C9-C10-C11 115° | 3.43 |

**NCc1cc(CO)cc(N)n1**

| conformer | shape | energy above the lowest (kJ/mol) |
| --- | --- | --- |
| 1 | H12-N1-C2-C3 53°; N1-C2-C3-C4 123°; C4-C5-C6-O7 34°; C5-C6-O7-H19 59°; C8-C9-N10-H21 163° | 0.00 |
| 2 | H12-N1-C2-C3 54°; N1-C2-C3-C4 121°; C4-C5-C6-O7 -175°; C5-C6-O7-H19 -180°; C8-C9-N10-H21 27° | 0.43 |
| 3 | H12-N1-C2-C3 -54°; N1-C2-C3-C4 -126°; C4-C5-C6-O7 177°; C5-C6-O7-H19 175°; C8-C9-N10-H21 27° | 0.75 |
| 4 | H12-N1-C2-C3 52°; N1-C2-C3-C4 126°; C4-C5-C6-O7 21°; C5-C6-O7-H19 -173°; C8-C9-N10-H21 163° | 3.54 |
| 5 | H12-N1-C2-C3 -179°; N1-C2-C3-C4 -70°; C4-C5-C6-O7 -169°; C5-C6-O7-H19 -174°; C8-C9-N10-H21 -28° | 7.77 |

**NCc1cc(CO)nc(C(F)(F)F)c1**

| conformer | shape | energy above the lowest (kJ/mol) |
| --- | --- | --- |
| 1 | H15-N1-C2-C3 74°; N1-C2-C3-C4 17°; C4-C5-C6-O7 178°; C5-C6-O7-H22 2°; N8-C9-C10-F11 -59°; hydrogen bond O7-H···N8 2.00 Å | 0.00 |
| 2 | H15-N1-C2-C3 171°; N1-C2-C3-C4 150°; C4-C5-C6-O7 179°; C5-C6-O7-H22 1°; N8-C9-C10-F11 -180°; hydrogen bond O7-H···N8 2.00 Å | 0.91 |
| 3 | H15-N1-C2-C3 -59°; N1-C2-C3-C4 -95°; C4-C5-C6-O7 -175°; C5-C6-O7-H22 -6°; N8-C9-C10-F11 -59°; hydrogen bond O7-H···N8 2.01 Å | 3.96 |

**NCc1cc(Cl)cc(C(N)=O)n1**

| conformer | shape | energy above the lowest (kJ/mol) |
| --- | --- | --- |
| 1 | H13-N1-C2-C3 -166°; N1-C2-C3-C4 18°; C7-C8-C9-N10 -180°; C8-C9-N10-H19 180° | 0.00 |
| 2 | H13-N1-C2-C3 55°; N1-C2-C3-C4 120°; C7-C8-C9-N10 180°; C8-C9-N10-H19 -178° | 1.42 |
| 3 | H13-N1-C2-C3 176°; N1-C2-C3-C4 100°; C7-C8-C9-N10 -179°; C8-C9-N10-H19 177° | 9.58 |
| 4 | H13-N1-C2-C3 52°; N1-C2-C3-C4 141°; C7-C8-C9-N10 -36°; C8-C9-N10-H19 -22° | 34.53 |